Reaction energies (computed, gas phase, 298.15 K, machine-learned potential, ±0.8 kcal/mol)

reaction: type | reaction enthalpy (kcal/mol)
CP(C)NCC1CCNC1NN + ClCl (chlorine) = CP(C)NC(Cl)C1CCNC1NN + Cl (hydrogen chloride): chlorination of a saturated carbon | -34.5